Computed conformers (isolated molecules, atoms numbered as in the SMILES, hydrogens last, from a machine-learned potential, ±0.1 kcal/mol)

**OB(O)n1nnnc1CCc1ccnnc1**

conformer: shape | ΔE (kcal/mol)
1: H17-O1-B2-O3 180°; O1-B2-O3-H18 -4°; O1-B2-N4-N5 -1°; N7-C8-C9-C10 78°; C8-C9-C10-C11 63°; hydrogen bond O1-H···N5 2.27 Å | 0.00
2: H17-O1-B2-O3 -180°; O1-B2-O3-H18 1°; O1-B2-N4-N5 1°; N7-C8-C9-C10 -21°; C8-C9-C10-C11 -70°; hydrogen bond O1-H···N5 2.30 Å | 0.87
3: H17-O1-B2-O3 1°; O1-B2-O3-H18 -180°; O1-B2-N4-N5 179°; N7-C8-C9-C10 104°; C8-C9-C10-C11 -56°; hydrogen bond O3-H···N5 2.29 Å | 2.46
4: H17-O1-B2-O3 -11°; O1-B2-O3-H18 0°; O1-B2-N4-N5 165°; N7-C8-C9-C10 85°; C8-C9-C10-C11 65° | 5.92
5: H17-O1-B2-O3 -7°; O1-B2-O3-H18 4°; O1-B2-N4-N5 170°; N7-C8-C9-C10 85°; C8-C9-C10-C11 74° | 7.89

**OB(OC#Cn1cccn1)[C@@H]1CCN1**

1: H15-O1-B2-O3 1°; O1-B2-O3-C4 1°; O1-B2-C11-C12 98° | 0.00
2: H15-O1-B2-O3 1°; O1-B2-O3-C4 -1°; O1-B2-C11-C12 96° | 0.05
3: H15-O1-B2-O3 0°; O1-B2-O3-C4 -2°; O1-B2-C11-C12 97° | 0.07
4: H15-O1-B2-O3 0°; O1-B2-O3-C4 -177°; O1-B2-C11-C12 105° | 0.31
5: H15-O1-B2-O3 0°; O1-B2-O3-C4 -179°; O1-B2-C11-C12 104° | 1.07

**OB(OC(F)(F)F)n1nnnc1F**

1: H14-O1-B2-O3 180°; O1-B2-O3-C4 0°; B2-O3-C4-F5 61°; O1-B2-N8-N9 0° | 0.00
2: H14-O1-B2-O3 -180°; O1-B2-O3-C4 1°; B2-O3-C4-F5 60°; O1-B2-N8-N9 179° | 3.47

**OB(OC(F)F)c1ccc2c(C(F)F)[nH]cc2c1**

1: H19-O1-B2-O3 -180°; O1-B2-O3-C4 2°; B2-O3-C4-F5 -139°; O1-B2-C7-C8 2°; C10-C11-C12-F13 116° | 0.00
2: H19-O1-B2-O3 2°; O1-B2-O3-C4 4°; B2-O3-C4-F5 -57°; O1-B2-C7-C8 180°; C10-C11-C12-F13 104° | 0.21
3: H19-O1-B2-O3 -179°; O1-B2-O3-C4 0°; B2-O3-C4-F5 -60°; O1-B2-C7-C8 -176°; C10-C11-C12-F13 140° | 2.37
4: H19-O1-B2-O3 175°; O1-B2-O3-C4 169°; B2-O3-C4-F5 100°; O1-B2-C7-C8 -37°; C10-C11-C12-F13 96° | 2.97

**OB(OC(F)F)c1ccccc1**

1: H13-O1-B2-O3 0°; O1-B2-O3-C4 -1°; B2-O3-C4-F5 -59°; O1-B2-C7-C8 0° | 0.00
2: H13-O1-B2-O3 -179°; O1-B2-O3-C4 0°; B2-O3-C4-F5 60°; O1-B2-C7-C8 -174° | 1.97
3: H13-O1-B2-O3 175°; O1-B2-O3-C4 171°; B2-O3-C4-F5 -145°; O1-B2-C7-C8 -41° | 2.87

**OB(OC(F)F)n1cncn1**

1: H12-O1-B2-O3 -180°; O1-B2-O3-C4 0°; B2-O3-C4-F5 60°; O1-B2-N7-C8 -180°; hydrogen bond O1-H···N11 2.29 Å | 0.00
2: H12-O1-B2-O3 3°; O1-B2-O3-C4 -170°; B2-O3-C4-F5 -170°; O1-B2-N7-C8 5° | 1.63
3: H12-O1-B2-O3 -10°; O1-B2-O3-C4 -12°; B2-O3-C4-F5 170°; O1-B2-N7-C8 178° | 5.08
4: H12-O1-B2-O3 169°; O1-B2-O3-C4 165°; B2-O3-C4-F5 -59°; O1-B2-N7-C8 -19° | 6.03